## Computed proton affinities of C#Cc1ccnc(C(C)C)n1 (gas phase, 298.15 K, ±0.5 kcal/mol)

ion formed: atom; proton affinity (kcal/mol)
C#Cc1ccnc(C(C)C)[nH+]1: N; 221.0
C#Cc1cc[nH+]c(C(C)C)n1: N; 221.0